Calculated positions (Å) and forces (eV/Å, ±0.009), distorted molecules. Atoms in the order of the SMILES, hydrogens last

O=P(O)(O)O/C=C/[C@@H]1CO1:

Energy above the relaxed shape: 2.877 eV

atom x y z Fx Fy Fz
O1 2.505 1.611 0.661 -0.108 0.034 -0.197
P2 1.386 2.098 -0.128 0.043 -0.094 0.515
O3 1.725 3.172 -1.226 -0.092 -0.187 0.009
O4 0.220 2.782 0.683 0.003 -0.102 -0.189
O5 0.603 1.018 -0.977 -0.169 3.730 -3.186
C6 0.092 -0.102 -0.632 12.951 2.789 10.903
C7 -0.730 -0.911 -0.856 -9.656 -6.379 -4.896
C8 -1.090 -2.217 -0.267 0.344 0.014 0.393
C9 -1.736 -2.314 1.048 0.121 0.096 -0.074
O10 -0.350 -2.623 0.881 -0.117 -0.031 -0.056
H11 2.615 3.056 -1.568 0.043 -0.002 -0.008
H12 0.542 3.158 1.507 0.015 -0.025 0.023
H13 0.921 -0.508 0.428 -2.322 0.748 -2.623
H14 -1.313 -0.547 -1.691 -1.100 -0.694 -0.574
H15 -1.282 -3.018 -0.973 0.057 0.110 -0.041
H16 -1.934 -1.397 1.589 0.009 -0.001 0.019
H17 -2.367 -3.162 1.277 -0.021 -0.001 -0.019

Bond to hydrogen, length, relaxed length, force on H away from its neighbour:
O3–H11 0.960 0.960 0.043
O4–H12 0.961 0.961 0.015
C6–H13 1.406 1.081 -3.564
C7–H14 1.081 1.081 0.803
C8–H15 1.085 1.085 -0.065
C9–H16 1.083 1.083 0.007
C9–H17 1.082 1.082 0.009

C[Si](C)(C)/C=C/C=C/C(F)F:

Energy above the relaxed shape: 0.791 eV

atom x y z Fx Fy Fz
C1 2.058 0.237 1.689 1.272 4.019 -4.224
Si2 1.434 -1.112 0.678 -0.506 -1.298 -0.084
C3 2.683 -1.765 -0.547 0.046 0.155 0.038
C4 1.027 -2.446 1.920 -0.214 -0.325 -0.225
C5 -0.120 -0.644 -0.241 0.067 0.113 0.030
C6 -0.653 0.591 -0.264 -0.027 0.011 -0.008
C7 -1.856 0.940 -1.001 0.003 0.015 0.001
C8 -2.382 2.170 -1.029 -0.015 -0.014 0.001
C9 -3.611 2.478 -1.800 -0.002 -0.006 0.004
F10 -3.363 3.452 -2.720 -0.002 -0.006 0.004
F11 -4.578 2.970 -0.976 0.007 0.000 -0.002
H12 3.016 0.140 2.098 1.167 -0.524 1.094
H13 1.391 0.798 2.263 -1.056 0.378 1.379
H14 2.361 1.184 0.840 -0.830 -2.496 1.918
H15 3.595 -2.080 -0.038 0.012 -0.009 0.000
H16 2.952 -1.004 -1.280 0.013 -0.011 -0.012
H17 2.290 -2.627 -1.089 -0.032 0.022 0.031
H18 0.591 -3.321 1.433 -0.018 -0.079 0.080
H19 0.311 -2.086 2.660 0.017 0.020 -0.031
H20 1.922 -2.773 2.450 0.036 0.019 -0.011
H21 -0.646 -1.408 -0.814 0.041 -0.007 0.018
H22 -0.181 1.400 0.286 0.011 0.009 -0.005
H23 -2.337 0.143 -1.560 -0.001 0.000 0.009
H24 -1.936 2.995 -0.488 0.000 0.002 -0.004
H25 -4.020 1.613 -2.323 0.007 0.011 0.000

Bond to hydrogen, length, relaxed length, force on H away from its neighbour:
C1–H12 1.046 1.091 1.545
C1–H13 1.044 1.091 1.637
C1–H14 1.307 1.089 -3.246
C3–H15 1.091 1.091 0.013
C3–H16 1.090 1.090 0.004
C3–H17 1.091 1.091 -0.021
C4–H18 1.092 1.092 0.035
C4–H19 1.091 1.091 -0.026
C4–H20 1.090 1.090 0.019
C5–H21 1.090 1.090 -0.024
C6–H22 1.086 1.086 0.009
C7–H23 1.086 1.086 -0.004
C8–H24 1.083 1.083 0.000
C9–H25 1.090 1.090 -0.011

C=Cc1cc(=O)c2ccccc2o1:

Energy above the relaxed shape: 3.448 eV

atom x y z Fx Fy Fz
C1 1.973 1.384 -2.940 -2.510 -1.487 3.054
C2 2.236 0.666 -1.823 7.799 0.726 -2.963
C3 1.495 0.147 -0.792 -2.285 2.046 -1.933
C4 2.013 -0.442 0.239 1.463 -0.858 6.171
C5 1.084 -0.740 1.495 3.515 -2.085 0.564
O6 1.583 -1.334 2.524 -2.245 2.447 -3.408
C7 -0.343 -0.422 1.212 5.675 -1.150 0.106
C8 -1.273 -0.875 2.076 1.694 -0.270 1.406
C9 -2.502 -0.590 1.862 -7.168 -0.582 1.055
C10 -3.014 0.055 0.729 1.552 -1.196 -0.338
C11 -2.123 0.222 -0.241 5.633 1.227 -1.053
C12 -0.624 0.024 -0.010 -5.278 2.095 -1.999
O13 0.190 0.502 -1.021 -1.045 -2.048 2.509
H14 0.951 1.620 -3.022 -1.347 0.360 -0.361
H15 2.501 1.708 -3.750 2.252 0.486 -1.322
H16 3.421 0.420 -1.618 -2.887 0.532 -0.749
H17 3.172 -0.355 0.487 -2.736 -0.720 -0.957
H18 -0.990 -1.407 2.925 0.663 -0.727 1.172
H19 -3.274 -1.030 2.517 0.517 0.468 -0.020
H20 -3.995 0.095 0.403 -2.058 0.458 0.432
H21 -2.183 0.790 -1.121 -1.205 0.276 -1.364

Bond to hydrogen, length, relaxed length, force on H away from its neighbour:
C1–H14 1.052 1.079 1.417
C1–H15 1.020 1.079 2.371
C2–H16 1.228 1.081 -3.019
C4–H17 1.188 1.080 -2.921
C8–H18 1.041 1.080 1.507
C9–H19 1.104 1.080 -0.560
C10–H20 1.035 1.081 1.833
C11–H21 1.049 1.080 1.362

C#CCC[C@@H](CN)OC(F)(F)F:

Energy above the relaxed shape: 1.085 eV

atom x y z Fx Fy Fz
C1 3.382 -0.598 -0.819 -4.403 -2.405 1.733
C2 2.338 -1.162 -0.358 4.551 2.605 -1.721
C3 1.122 -1.698 0.265 1.505 -2.938 -1.865
C4 -0.098 -1.232 -0.429 -2.457 1.339 1.386
C5 -0.292 0.281 -0.207 -3.422 -0.846 -0.530
C6 -1.533 0.863 -1.066 1.823 -0.972 0.339
N7 -2.825 0.277 -0.786 -0.205 -1.042 0.665
O8 -0.543 0.495 1.178 0.038 0.925 1.221
C9 0.146 1.562 1.818 -3.980 -1.769 -3.444
F10 -0.386 1.611 2.989 0.380 0.446 1.484
F11 1.389 1.313 1.785 2.523 0.266 0.726
F12 -0.106 2.723 1.170 0.470 -0.265 0.465
H13 4.236 -0.191 -1.318 -0.147 -0.084 0.162
H14 1.211 -2.841 0.193 -0.209 1.442 0.091
H15 1.120 -1.492 1.281 -0.121 0.599 1.928
H16 -1.037 -1.699 0.030 1.312 0.282 -0.715
H17 -0.078 -1.396 -1.482 0.047 -0.374 -0.731
H18 0.541 0.820 -0.421 2.572 1.366 -1.193
H19 -1.554 1.918 -0.895 -0.255 0.684 0.433
H20 -1.264 0.799 -2.137 -0.249 -0.446 0.399
H21 -3.033 0.365 0.213 0.112 0.482 -0.345
H22 -2.795 -0.751 -0.861 0.116 0.707 -0.486

Bond to hydrogen, length, relaxed length, force on H away from its neighbour:
C1–H13 1.070 1.062 -0.225
C3–H14 1.149 1.090 -1.457
C3–H15 1.037 1.090 2.009
C4–H16 1.145 1.090 -1.478
C4–H17 1.066 1.092 0.781
C5–H18 1.015 1.092 3.088
C6–H19 1.069 1.090 0.749
C6–H20 1.106 1.091 -0.421
N7–H21 1.024 1.011 -0.318
N7–H22 1.031 1.011 -0.666

COC[C@@H](CN)Cc1ccc(C(F)(F)F)cc1:

Energy above the relaxed shape: 6.140 eV

atom x y z Fx Fy Fz
C1 0.297 3.300 3.474 -1.408 1.262 0.278
O2 -0.026 2.497 2.263 1.119 1.842 1.995
C3 -0.019 1.178 2.604 -3.600 -3.282 3.723
C4 -0.360 0.209 1.487 0.452 6.965 -2.615
C5 -1.777 0.514 0.820 6.610 -0.032 -1.839
N6 -1.719 1.731 0.158 -2.839 6.345 -2.714
C7 0.881 0.478 0.574 -5.508 1.179 -6.571
C8 0.702 -0.433 -0.701 3.155 -4.293 1.519
C9 0.105 -0.173 -1.917 -0.415 7.289 6.200
C10 0.036 -1.002 -2.861 1.399 -8.173 -7.187
C11 0.666 -2.415 -2.776 -1.241 2.467 0.613
C12 0.494 -3.441 -3.923 -3.480 3.450 2.683
F13 0.685 -2.851 -5.078 0.524 -0.844 -0.753
F14 1.247 -4.473 -3.690 -0.409 -0.979 -0.987
F15 -0.991 -3.741 -3.948 3.526 -0.396 -0.034
C16 1.291 -2.775 -1.527 -3.286 3.143 -5.622
C17 1.294 -1.821 -0.630 0.123 5.013 7.160
H18 1.291 3.075 3.993 -1.269 -0.012 -1.174
H19 0.245 4.425 3.169 0.316 -2.173 0.336
H20 -0.556 3.163 4.265 1.512 -0.021 -1.435
H21 0.896 0.812 3.097 0.033 0.522 -0.117
H22 -0.938 0.885 3.474 2.258 1.250 -1.742
H23 -0.351 -0.718 1.792 0.166 -4.865 1.908
H24 -1.959 -0.244 0.142 -0.273 -1.594 -1.662
H25 -2.472 0.480 1.460 -5.046 -0.512 5.549
H26 -1.458 2.624 0.718 -0.396 -2.656 -0.743
H27 -2.735 2.091 -0.278 3.318 -1.727 1.433
H28 0.820 1.550 0.029 0.107 -2.082 1.945
H29 1.752 0.373 1.054 3.199 -0.684 1.626
H30 -0.320 0.873 -1.919 0.221 -1.178 -0.717
H31 -0.302 -0.683 -3.865 -0.143 -0.482 0.733
H32 1.541 -3.715 -1.475 1.890 -4.748 1.026
H33 1.694 -1.998 0.499 -0.618 0.004 -2.817

Bond to hydrogen, length, relaxed length, force on H away from its neighbour:
C1–H18 1.144 1.095 -1.633
C1–H19 1.167 1.086 -2.197
C1–H20 1.171 1.094 -2.068
C3–H21 1.102 1.097 -0.198
C3–H22 1.299 1.097 -3.046
C4–H23 0.976 1.096 5.219
C5–H24 1.033 1.091 2.308
C5–H25 0.945 1.099 7.484
N6–H26 1.086 1.011 -2.663
N6–H27 1.163 1.010 -3.971
C7–H28 1.204 1.087 -2.739
C7–H29 1.000 1.093 3.639
C9–H30 1.129 1.081 -1.173
C10–H31 1.106 1.080 -0.760
C16–H32 0.974 1.080 5.122
C17–H33 1.211 1.083 -2.831

CS(=O)(=O)c1cc(C(N)=O)on1:

Energy above the relaxed shape: 0.558 eV

atom x y z Fx Fy Fz
C1 2.571 -2.068 -0.220 0.011 0.163 -0.119
S2 0.887 -2.167 -0.711 4.926 7.271 -5.822
O3 0.811 -2.202 -2.137 0.080 0.132 0.022
O4 0.277 -3.082 0.009 -5.152 -7.775 5.995
C5 0.232 -0.603 -0.204 0.138 0.143 -0.107
C6 -1.103 -0.158 -0.374 0.005 0.022 0.019
C7 -1.072 1.076 0.181 0.000 0.021 0.016
C8 -2.146 2.093 0.340 0.011 -0.005 0.007
N9 -1.762 3.234 0.953 -0.019 -0.014 -0.011
O10 -3.265 1.865 -0.068 -0.010 0.006 -0.002
O11 0.163 1.360 0.646 -0.038 0.040 0.019
N12 0.992 0.278 0.394 -0.043 0.001 -0.019
H13 3.050 -1.248 -0.746 0.061 -0.018 0.028
H14 3.002 -3.022 -0.515 0.011 -0.007 -0.013
H15 2.623 -1.935 0.856 0.006 0.006 -0.011
H16 -1.937 -0.661 -0.826 -0.004 0.006 -0.007
H17 -0.822 3.367 1.273 0.022 -0.001 0.004
H18 -2.448 3.953 1.088 -0.005 0.008 0.000

Bond to hydrogen, length, relaxed length, force on H away from its neighbour:
C1–H13 1.086 1.086 0.000
C1–H14 1.088 1.088 0.014
C1–H15 1.085 1.085 -0.010
C6–H16 1.074 1.074 0.003
N9–H17 1.002 1.002 0.022
N9–H18 1.003 1.003 0.009

CS/C=C\[C@@H]1C[C@@H]1c1ccc(N)cc1:

Energy above the relaxed shape: 1.628 eV

atom x y z Fx Fy Fz
C1 -2.756 -3.058 3.289 2.296 -3.368 -0.747
S2 -2.719 -1.769 2.113 0.672 1.157 -1.031
C3 -0.977 -1.866 1.516 -3.075 -0.570 2.250
C4 -0.681 -1.436 0.310 2.962 -0.886 0.702
C5 -1.527 -0.905 -0.712 -0.385 -1.097 -1.097
C6 -1.025 -1.073 -2.178 -1.294 0.226 -0.746
C7 -1.109 0.261 -1.512 0.972 1.904 -0.452
C8 0.228 0.959 -1.180 -3.090 0.490 3.034
C9 1.320 1.016 -1.996 -2.831 -2.177 -2.934
C10 2.409 1.700 -1.678 3.912 1.511 1.839
C11 2.549 2.311 -0.403 -1.427 0.211 -1.146
N12 3.725 2.989 -0.045 0.408 2.860 0.585
C13 1.406 2.304 0.444 1.257 0.167 0.347
C14 0.242 1.620 0.118 4.105 -0.280 -4.293
H15 -3.693 -3.124 3.784 -0.822 0.147 0.296
H16 -1.943 -2.968 4.040 -0.542 0.065 -0.329
H17 -2.559 -4.104 2.728 -0.562 2.158 1.335
H18 -0.378 -2.304 2.325 0.354 0.323 -0.890
H19 0.409 -1.579 0.171 -0.622 0.515 -0.685
H20 -2.587 -1.051 -0.550 0.013 0.137 -0.026
H21 -0.030 -1.491 -2.328 -0.320 0.130 0.201
H22 -1.743 -1.254 -3.019 0.653 -0.114 1.154
H23 -1.984 0.937 -1.717 1.195 -0.656 -0.225
H24 1.174 0.505 -3.004 0.598 0.721 1.335
H25 3.318 1.688 -2.286 -0.462 0.064 -0.146
H26 3.488 3.810 0.652 0.835 -2.242 -1.993
H27 4.303 3.384 -0.863 -1.518 -0.938 1.765
H28 1.544 2.819 1.402 -0.374 -0.214 -0.212
H29 -0.505 1.572 0.781 -2.910 -0.242 2.111

Bond to hydrogen, length, relaxed length, force on H away from its neighbour:
C1–H15 1.062 1.087 0.854
C1–H16 1.110 1.088 -0.614
C1–H17 1.203 1.087 -2.591
C3–H18 1.098 1.083 -0.592
C4–H19 1.108 1.084 -0.592
C5–H20 1.082 1.082 -0.035
C6–H21 1.090 1.082 -0.370
C6–H22 1.121 1.079 -1.266
C7–H23 1.125 1.084 -1.283
C9–H24 1.140 1.082 -1.581
C10–H25 1.094 1.083 -0.304
N12–H26 1.103 1.006 -3.108
N12–H27 1.077 1.006 -2.500
C13–H28 1.096 1.082 -0.333
C14–H29 1.000 1.083 3.585